Bond dissociation enthalpy by substituent, computed (gas phase, 298.15 K, from a machine-learned potential, ±0.5 kcal/mol):

| substituent | molecule | product | bond dissociation enthalpy (kcal/mol) |
| --- | --- | --- | --- |
| ethynyl | C#CCSC(C)=O | C#CC[S] + C[C]=O | 75.6 |
| acetyl | CC(=O)CSC(C)=O | CC(=O)C[S] + C[C]=O | 76.0 |
| 4-methylphenyl | CC(=O)SCc1ccc(C)cc1 | C[C]=O + Cc1ccc(C[S])cc1 | 76.4 |
| carbamoyl | CC(=O)SCC(N)=O | C[C]=O + NC(=O)C[S] | 76.5 |
| 4-pyridyl | CC(=O)SCc1ccncc1 | C[C]=O + [S]Cc1ccncc1 | 76.6 |